One bond to hydrogen stretched or pressed: calculated positions (Å) and forces (eV/Å, ±0.009); atoms in the order of the SMILES, hydrogens last

molecule                  bond    relaxed length (Å)  length (Å)  force on H, away from its neighbour (eV/Å)  energy above the relaxed shape (eV)
CS(=O)(=O)C/C=C/C(N)=O    C1–H12  1.09                1.01        3.73                                        0.15
Cc1ccc(-c2cccc(CO)c2)cc1  C3–H19  1.07                0.95        6.65                                        0.38

CS(=O)(=O)C/C=C/C(N)=O:

atom  x (Å)  y (Å)  z (Å)  Fx (eV/Å)  Fy (eV/Å)  Fz (eV/Å)
C1    2.35   -1.08  0.19   -0.36      2.67       2.31
S2    2.03   0.40   -0.71  0.00       0.10       0.10
O3    1.77   1.44   0.24   0.00       -0.02      -0.05
O4    3.06   0.58   -1.69  -0.02      -0.03      0.01
C5    0.51   0.06   -1.58  0.00       0.01       -0.03
C6    -0.60  -0.36  -0.67  0.01       -0.02      -0.01
C7    -1.30  0.48   0.08   -0.01      0.01       0.01
C8    -2.34  -0.04  1.00   -0.01      0.04       0.02
N9    -2.97  0.91   1.74   0.02       0.02       -0.02
O10   -2.62  -1.23  1.08   -0.01      -0.04      0.00
H11   1.54   -1.27  0.88   0.00       0.05       0.04
H12   2.47   -1.84  -0.46  0.42       -2.81      -2.42
H13   3.28   -0.91  0.73   -0.03      0.05       0.03
H14   0.30   1.01   -2.07  0.00       -0.01      0.01
H15   0.74   -0.68  -2.34  0.00       0.00       0.00
H16   -0.83  -1.42  -0.59  0.00       0.00       0.00
H17   -1.10  1.55   0.06   0.00       0.00       0.00
H18   -3.64  0.61   2.43   -0.01      -0.01      0.01
H19   -2.66  1.86   1.74   0.00       -0.01      0.00

Cc1ccc(-c2cccc(CO)c2)cc1:

atom  x (Å)  y (Å)  z (Å)  Fx (eV/Å)  Fy (eV/Å)  Fz (eV/Å)
C1    -2.63  -4.12  1.08   0.03       -0.01      0.01
C2    -1.73  -2.94  0.85   0.03       0.10       -0.13
C3    -0.99  -2.38  1.89   0.35       2.58       -5.86
C4    -0.19  -1.26  1.68   -0.04      0.00       -0.16
C5    -0.10  -0.67  0.41   0.04       0.05       0.04
C6    0.74   0.52   0.19   -0.01      -0.01      0.00
C7    1.99   0.66   0.82   0.00       -0.01      -0.01
C8    2.77   1.78   0.60   0.00       0.01       0.00
C9    2.33   2.79   -0.25  0.02       -0.01      0.00
C10   1.09   2.68   -0.88  -0.03      0.00       -0.01
C11   0.59   3.76   -1.80  -0.01      -0.03      0.01
O12   0.20   3.27   -3.07  -0.01      0.01       0.00
C13   0.31   1.54   -0.66  0.03       0.02       0.00
C14   -0.84  -1.23  -0.63  -0.02      -0.03      0.01
C15   -1.64  -2.35  -0.42  0.00       -0.02      0.01
H16   -2.29  -4.70  1.93   -0.01      0.00       -0.01
H17   -3.65  -3.79  1.29   -0.02      0.00       0.00
H18   -2.66  -4.76  0.21   0.00       0.01       0.01
H19   -1.04  -2.76  2.76   -0.36      -2.68      6.08
H20   0.36   -0.83  2.50   0.01       0.00       0.02
H21   2.35   -0.14  1.46   0.00       0.00       0.00
H22   3.73   1.87   1.08   0.00       0.00       0.00
H23   2.94   3.66   -0.42  0.00       0.01       0.00
H24   1.35   4.54   -1.89  0.02       0.01       0.00
H25   -0.31  4.22   -1.38  0.01       0.00       -0.01
H26   0.95   2.79   -3.44  0.00       -0.01      0.00
H27   -0.65  1.47   -1.14  -0.01      0.00       -0.01
H28   -0.77  -0.81  -1.62  0.00       0.00       0.00
H29   -2.19  -2.78  -1.24  -0.01      0.00       -0.02